Computed conformers (isolated molecules, atoms numbered as in the SMILES, hydrogens last, machine-learned potential, ±0.1 kcal/mol)

**CSc1nc(O)c[nH]1**

conformer	shape	relative energy (kcal/mol)
1	C1-S2-C3-N4 -1°; N4-C5-O6-H12 0°	0.00
2	C1-S2-C3-N4 -1°; N4-C5-O6-H12 -179°	3.16

**CSc1nc(OC(C)=O)c[nH]1**

conformer	shape	relative energy (kcal/mol)
1	C1-S2-C3-N4 -2°; N4-C5-O6-C7 -178°; C5-O6-C7-C8 180°	0.00
2	C1-S2-C3-N4 7°; N4-C5-O6-C7 -81°; C5-O6-C7-C8 174°	1.63

**Cc1c[nH]c(C(C)C)n1**

conformer	shape	relative energy (kcal/mol)
1	N4-C5-C6-C7 -119°	0.00
2	N4-C5-C6-C7 -62°	0.41

**Cc1c[nH]c(S(C)(=O)=O)n1**

conformer	shape	relative energy (kcal/mol)
1	N4-C5-S6-C7 124°	0.00
2	N4-C5-S6-C7 -179°	1.62

**Cc1nc(C=O)c[nH]1**

conformer	shape	relative energy (kcal/mol)
1	N3-C4-C5-O6 180°	0.00
2	N3-C4-C5-O6 0°	2.70

**Cc1nc(Cc2ccccc2)c[nH]1**

conformer	shape	relative energy (kcal/mol)
1	N3-C4-C5-C6 -180°; C4-C5-C6-C7 88°	0.00
2	N3-C4-C5-C6 -76°; C4-C5-C6-C7 61°	0.67
3	N3-C4-C5-C6 73°; C4-C5-C6-C7 113°	0.93